Computed forces (eV/Å, ±0.009) and positions (Å), distorted molecules. Atoms in the order of the SMILES, hydrogens last

CN(/C=C\c1ccc(Cl)cc1)CCF:

Energy above the relaxed shape: 1.422 eV

atom Fx Fy Fz x y z
C1 0.112 0.034 0.033 2.650 1.287 1.737
N2 -0.150 -0.062 0.045 1.436 0.827 1.076
C3 -0.017 0.012 -0.050 1.014 1.613 0.019
C4 0.012 -0.018 0.013 -0.038 1.467 -0.814
C5 0.006 0.009 -0.014 -1.141 0.503 -0.761
C6 0.031 -0.002 0.026 -1.751 0.140 0.445
C7 -0.017 -0.016 0.023 -2.829 -0.735 0.474
C8 -0.011 0.000 -0.029 -3.314 -1.255 -0.718
Cl9 0.011 0.001 0.002 -4.658 -2.347 -0.691
C10 0.010 0.005 0.034 -2.744 -0.900 -1.934
C11 -0.001 -0.008 0.009 -1.670 -0.021 -1.946
C12 1.200 0.392 -0.057 1.298 -0.620 1.008
C13 1.843 0.340 0.235 1.886 -1.249 -0.233
F14 -4.547 -0.718 0.137 3.673 -0.965 -0.281
H15 -0.040 -0.051 -0.020 3.551 1.073 1.157
H16 -0.003 0.000 0.003 2.735 0.799 2.705
H17 -0.033 -0.032 0.003 2.579 2.360 1.908
H18 0.007 -0.027 0.010 1.650 2.474 -0.154
H19 0.000 0.005 -0.005 -0.082 2.186 -1.622
H20 -0.008 0.006 -0.007 -1.388 0.570 1.370
H21 -0.002 0.001 -0.003 -3.299 -1.005 1.409
H22 -0.011 -0.010 -0.018 -3.140 -1.305 -2.853
H23 -0.001 0.000 -0.010 -1.228 0.263 -2.892
H24 -0.059 0.000 0.039 1.791 -1.035 1.885
H25 -0.041 -0.148 -0.218 0.248 -0.914 1.055
H26 0.858 0.229 -0.142 1.462 -0.820 -1.138
H27 0.853 0.056 -0.041 1.718 -2.326 -0.222

CC(C)/C=C\C(=O)OCS(C)(=O)=O:

Energy above the relaxed shape: 1.802 eV

atom Fx Fy Fz x y z
C1 -1.232 1.604 -2.203 1.243 0.685 3.241
C2 1.217 0.031 0.061 0.959 -0.347 2.144
C3 -0.932 -0.263 -1.531 1.664 -1.696 2.535
C4 -0.245 -0.769 -4.999 -0.520 -0.519 2.042
C5 3.711 0.770 2.538 -1.250 -0.685 0.846
C6 -0.710 0.220 2.318 -0.632 -0.600 -0.527
O7 -0.069 -0.193 -0.340 0.533 -0.516 -0.823
O8 0.305 0.040 -2.749 -1.669 -0.576 -1.351
C9 -3.831 -0.205 2.129 -1.286 -0.577 -2.816
S10 9.256 -5.116 -5.272 -1.387 1.093 -3.442
C11 1.424 -2.004 -4.809 0.007 1.908 -2.656
O12 -8.034 4.077 2.576 -2.522 1.668 -3.069
O13 -0.638 0.916 2.706 -1.059 0.848 -4.874
H14 0.491 -0.760 0.170 0.746 1.654 2.954
H15 1.083 0.003 0.354 2.276 0.900 3.317
H16 -0.363 -0.682 1.610 0.796 0.435 4.151
H17 -1.051 -0.515 0.925 1.465 0.019 1.200
H18 0.671 1.440 1.786 1.470 -2.481 1.677
H19 -0.465 -0.585 -0.133 2.732 -1.445 2.673
H20 0.310 -0.041 -0.352 1.226 -2.062 3.477
H21 -0.833 0.016 1.701 -1.068 -0.658 2.912
H22 -1.304 -0.252 -0.266 -2.286 -0.789 0.941
H23 1.580 -0.581 -0.564 -0.351 -1.026 -2.880
H24 1.391 0.891 -0.023 -2.158 -1.175 -3.232
H25 -1.558 0.840 1.501 0.928 1.311 -3.053
H26 -0.191 0.795 0.301 0.075 2.807 -3.245
H27 0.015 0.322 2.565 -0.181 1.995 -1.658

CC(=O)NC=C=CO:

Energy above the relaxed shape: 1.330 eV

atom Fx Fy Fz x y z
C1 2.142 -0.768 -2.531 1.906 1.981 -0.804
C2 -1.382 -2.224 1.442 1.703 0.568 -0.398
O3 -0.426 0.468 -0.428 2.604 -0.182 -0.075
N4 6.239 9.056 -3.237 0.300 0.128 -0.268
C5 -3.295 -4.105 1.278 -0.027 -1.004 0.168
C6 -4.209 -1.646 1.290 -1.280 -1.342 0.233
C7 0.900 -0.121 -1.149 -2.567 -1.699 0.430
O8 2.086 0.985 1.167 -3.349 -1.599 1.580
H9 -1.828 -0.115 0.733 2.856 1.984 -1.477
H10 -0.235 0.282 -0.008 1.081 2.427 -1.331
H11 -0.103 0.859 1.426 2.273 2.545 0.000
H12 -1.141 -1.032 0.298 -0.231 0.956 -0.500
H13 1.788 -1.310 0.474 0.725 -1.672 0.379
H14 0.823 0.561 1.122 -3.185 -2.146 -0.404
H15 -1.358 -0.889 -1.877 -2.758 -1.232 2.329